Calculated bonds broken and formed (gas phase, 298.15 K, bond dissociation enthalpies in kJ/mol, from a machine-learned potential, ±2 kJ/mol):

c1ccc(-c2ccc(-c3ccccc3)s2)cc1 + Cl -> Clc1cc(-c2ccccc2)sc1-c1ccccc1 + [H][H]: ΔH 68.5 kJ/mol
  broken: C-H in c1ccc(-c2ccc(-c3ccccc3)s2)cc1 479.1, Cl-H in Cl 431.1
  formed: C-Cl in Clc1cc(-c2ccccc2)sc1-c1ccccc1 406.3, H-H in [H][H] 435.4

C#Cc1cc(C(=O)OC)[nH]n1 + CCl -> CC#Cc1cc(C(=O)OC)[nH]n1 + Cl: ΔH -52.0 kJ/mol
  broken: C-H in C#Cc1cc(C(=O)OC)[nH]n1 550.2, C-Cl in CCl 349.7
  formed: C-C in CC#Cc1cc(C(=O)OC)[nH]n1 520.8, H-Cl in Cl 431.1

C#Cc1cc(C(=O)OC)n[nH]1 + C -> COC(=O)c1cc(C)[nH]n1 + C#C: ΔH 25.0 kJ/mol
  broken: C-C in C#Cc1cc(C(=O)OC)n[nH]1 612.3, C-H in C 438.0
  formed: C-C in COC(=O)c1cc(C)[nH]n1 468.1, C-H in C#C 557.2